Calculated positions (Å), a relaxed molecule. Atoms in the order of the SMILES, hydrogens last

atom,x (Å),y (Å),z (Å)
C1,0.43,-2.36,0.17
C2,0.84,-1.09,-0.59
C3,0.24,-1.12,-2.00
C4,2.36,-1.02,-0.68
C5,0.30,0.09,0.19
N6,1.07,0.59,1.16
C7,0.57,1.60,1.87
C8,-0.69,2.13,1.64
C9,-1.41,1.53,0.62
C10,-2.80,1.99,0.27
F11,-2.77,3.30,-0.10
F12,-3.60,1.91,1.36
N13,-0.94,0.52,-0.10
H14,0.84,-2.36,1.17
H15,-0.66,-2.43,0.23
H16,0.80,-3.24,-0.36
H17,-0.84,-1.22,-1.97
H18,0.66,-1.97,-2.55
H19,0.48,-0.21,-2.54
H20,2.82,-1.06,0.30
H21,2.68,-0.10,-1.17
H22,2.72,-1.86,-1.27
H23,1.20,2.00,2.66
H24,-1.09,2.96,2.21
H25,-3.23,1.40,-0.54

Bonds of each atom but hydrogen, with their lengths:
C1: C2 1.54, H14 1.08, H15 1.09, H16 1.09
C2: C1 1.54, C3 1.53, C4 1.52, C5 1.51
C3: C2 1.53, H17 1.09, H18 1.10, H19 1.09
C4: C2 1.52, H20 1.08, H21 1.09, H22 1.09
C5: C2 1.51, N6 1.34, N13 1.34
N6: C5 1.34, C7 1.33
C7: N6 1.33, C8 1.39, H23 1.09
C8: C7 1.39, C9 1.39, H24 1.08
C9: C8 1.39, C10 1.51, N13 1.33
C10: C9 1.51, F11 1.36, F12 1.35, H25 1.09
F11: C10 1.36
F12: C10 1.35
N13: C5 1.34, C9 1.33

Aromatic bonds: C5:N6, C5:N13, N6:C7, C7:C8, C8:C9, C9:N13

SMILES: CC(C)(C)c1nccc(C(F)F)n1